Computed isomers (isolated molecules, 298.15 K)

C11H14ClNO (±0.2 kcal/mol)

isomer	ΔH relative to the lowest isomer listed (kcal/mol)
Nc1ccc([C@@H](Cl)CC[C@H]2CO2)cc1	0.0
Nc1ccc([C@@H](Cl)CC[C@@H]2CO2)cc1	1.0

C5H6N2S2 (±0.4 kcal/mol)

isomer	ΔH relative to the lowest isomer listed (kcal/mol)
C1CSc2nsnc2C1	0.0
c1nc2c([nH]1)SCSC2	4.0
c1nc2c(s1)CNCS2	10.3
C1CSc2snnc2C1	18.4
CSc1ccc(S)nn1	26.6

C12H14N4O5S3 (±1 kcal/mol)

isomer	ΔH relative to the lowest isomer listed (kcal/mol)
CS(=O)(=O)c1ccc(C(N)=O)c(NS(=O)(=O)c2ccsc2NN)c1	0.0
C#C[C@@]12COCS[C@]1(CN)C[C@@](C=O)(S(=O)(=O)c1nnno1)CS2	117.6

C12H13NO (±0.6 kcal/mol)

isomer	ΔH relative to the lowest isomer listed (kcal/mol)
CC(C)c1cccc2cc(C=O)[nH]c12	0.0
CNc1cc2ccccc2cc1OC	11.2
C=C(/C=C/Cc1ccccc1)C(N)=O	16.3
Nc1ccc([C@@H]2CCC=C2C=O)cc1	17.3
C=C(C)C[C@@](O)(C#N)c1ccccc1	25.6
C=C(/C=C/c1ccncc1)CC(C)=O	29.4
NCc1cc2ccc(C3CC3)cc2o1	31.6
N#CC[C@@H]1CC[C@H]1Oc1ccccc1	33.7